Reaction enthalpies from bond strengths, computed (gas phase, 298.15 K, bond dissociation enthalpies in kJ/mol, from a machine-learned potential, ±2 kJ/mol):

CC(C)c1nnn[nH]1 + F (hydrogen fluoride) -> CF (fluoromethane) + CCc1nnn[nH]1; broken C-C in CC(C)c1nnn[nH]1 332, F-H in F (hydrogen fluoride) 570; formed C-F in CF (fluoromethane) 461, C-H in CCc1nnn[nH]1 376; ΔH 902 - 837 = 65 kJ/mol